Bond dissociation enthalpies (computed, gas phase, 298.15 K, ±0.6 kcal/mol)

**[N-]=[N+]=Nc1ncccc1C1CC1**

bond: radicals formed, bond dissociation enthalpy (kcal/mol)
C-C: [N-]=[N+]=Nc1[c]cccn1 + [CH]1CC1, 114.4
C-H: [N-]=[N+]=Nc1nc[c]cc1C1CC1 + hydrogen atom ([H]), 114.2
C-H: [N-]=[N+]=Nc1ncc[c]c1C1CC1 + hydrogen atom ([H]), 111.8
C-H: [N-]=[N+]=Nc1n[c]ccc1C1CC1 + hydrogen atom ([H]), 108.7
C-H: [N-]=[N+]=Nc1ncccc1C1[CH]C1 + hydrogen atom ([H]), 108.1
C-H: [N-]=[N+]=Nc1ncccc1[C]1CC1 + hydrogen atom ([H]), 97.0
C-N: [N]=[N+]=[N-] + [c]1ncccc1C1CC1, 86.6

**CCCC(=O)NCBr**

N-H: CCCC(=O)[N]CBr + hydrogen atom ([H]), 107.9
C-H: [CH2]CCC(=O)NCBr + hydrogen atom ([H]), 101.3
C-H: C[CH]CC(=O)NCBr + hydrogen atom ([H]), 98.9
C-N: CCC[C]=O + [NH]CBr, 96.1
C-H: CCCC(=O)N[CH]Br + hydrogen atom ([H]), 95.9
C-N: CCCC([NH])=O + [CH2]Br, 95.6
C-H: CC[CH]C(=O)NCBr + hydrogen atom ([H]), 93.5
C-C: methyl radical ([CH3]) + [CH2]CC(=O)NCBr, 89.5
C-C: [CH2]CC + O=[C]NCBr, 89.2
C-C: ethyl radical ([CH2]C) + [CH2]C(=O)NCBr, 85.2
C-Br: [CH2]NC(=O)CCC + bromine atom ([Br]), 64.2

**CS(=O)CC(=O)NCOC(F)(F)F**

C-F: CS(=O)CC(=O)NCO[C](F)F + fluorine atom ([F]), 128.2
N-H: CS(=O)CC(=O)[N]COC(F)(F)F + hydrogen atom ([H]), 113.1
C-O: CS(=O)CC(=O)NC[O] + F[C](F)F, 103.4
C-H: [CH2]S(=O)CC(=O)NCOC(F)(F)F + hydrogen atom ([H]), 102.5
C-N: CS(=O)C[C]=O + [NH]COC(F)(F)F, 101.9
C-N: CS(=O)CC([NH])=O + [CH2]OC(F)(F)F, 100.9
C-H: CS(=O)[CH]C(=O)NCOC(F)(F)F + hydrogen atom ([H]), 97.9
C-H: CS(=O)CC(=O)N[CH]OC(F)(F)F + hydrogen atom ([H]), 97.5
C-O: [CH2]NC(=O)CS(C)=O + [O]C(F)(F)F, 93.2
C-C: [CH2]S(C)=O + O=[C]NCOC(F)(F)F, 92.0
C-S: methyl radical ([CH3]) + O=[S]CC(=O)NCOC(F)(F)F, 58.1
C-S: C[S]=O + [CH2]C(=O)NCOC(F)(F)F, 53.4

**FC(F)(F)OCc1ccccc1**

C-F: fluorine atom ([F]) + F[C](F)OCc1ccccc1, 127.9
C-H: FC(F)(F)OCc1[c]cccc1 + hydrogen atom ([H]), 113.2
C-H: FC(F)(F)OCc1c[c]ccc1 + hydrogen atom ([H]), 113.0
C-H: FC(F)(F)OCc1cc[c]cc1 + hydrogen atom ([H]), 113.0
C-O: F[C](F)F + [O]Cc1ccccc1, 104.4
C-C: [CH2]OC(F)(F)F + phenyl radical ([c]1ccccc1), 102.5
C-H: FC(F)(F)O[CH]c1ccccc1 + hydrogen atom ([H]), 87.0
C-O: [O]C(F)(F)F + benzyl radical ([CH2]c1ccccc1), 85.5

**CC(C)CC(O)CCc1ccccc1**

C-H: CC(C)CC(O)CCc1cc[c]cc1 + hydrogen atom ([H]), 112.8
C-H: CC(C)CC(O)CCc1c[c]ccc1 + hydrogen atom ([H]), 112.3
C-H: CC(C)CC(O)CCc1[c]cccc1 + hydrogen atom ([H]), 112.3
O-H: CC(C)CC([O])CCc1ccccc1 + hydrogen atom ([H]), 105.1
C-C: [CH2]CC(O)CC(C)C + phenyl radical ([c]1ccccc1), 102.4
C-H: [CH2]C(C)CC(O)CCc1ccccc1 + hydrogen atom ([H]), 101.8
C-H: CC(C)CC(O)[CH]Cc1ccccc1 + hydrogen atom ([H]), 99.3
C-H: CC(C)[CH]C(O)CCc1ccccc1 + hydrogen atom ([H]), 99.2
C-H: C[C](C)CC(O)CCc1ccccc1 + hydrogen atom ([H]), 96.4
C-O: CC(C)C[CH]CCc1ccccc1 + hydroxyl radical ([OH]), 94.7
C-H: CC(C)C[C](O)CCc1ccccc1 + hydrogen atom ([H]), 93.2
C-H: CC(C)CC(O)C[CH]c1ccccc1 + hydrogen atom ([H]), 88.1
C-C: isopropyl radical (C[CH]C) + [CH2]C(O)CCc1ccccc1, 87.5
C-C: methyl radical ([CH3]) + C[CH]CC(O)CCc1ccccc1, 87.4
C-C: CC(C)C[CH]O + [CH2]Cc1ccccc1, 87.2
C-C: [CH2]C(C)C + O[CH]CCc1ccccc1, 86.0
C-C: [CH2]C(O)CC(C)C + benzyl radical ([CH2]c1ccccc1), 78.3

**CSc1cccc(OCC2CC2)c1**

C-H: CSc1[c]c(OCC2CC2)ccc1 + hydrogen atom ([H]), 114.0
C-H: CSc1[c]ccc(OCC2CC2)c1 + hydrogen atom ([H]), 113.5
C-H: CSc1cc[c]c(OCC2CC2)c1 + hydrogen atom ([H]), 113.2
C-H: CSc1c[c]cc(OCC2CC2)c1 + hydrogen atom ([H]), 112.3
C-H: CSc1cccc(OCC2[CH]C2)c1 + hydrogen atom ([H]), 108.9
C-H: CSc1cccc(OC[C]2CC2)c1 + hydrogen atom ([H]), 107.8
C-O: CSc1c[c]ccc1 + [O]CC1CC1, 101.6
C-C: [CH2]Oc1cccc(SC)c1 + [CH]1CC1, 97.3
C-H: CSc1cccc(O[CH]C2CC2)c1 + hydrogen atom ([H]), 94.7
C-H: [CH2]Sc1cccc(OCC2CC2)c1 + hydrogen atom ([H]), 94.1
C-S: C[S] + [c]1cccc(OCC2CC2)c1, 86.4
C-S: methyl radical ([CH3]) + [S]c1cccc(OCC2CC2)c1, 66.9
C-O: CSc1cccc([O])c1 + [CH2]C1CC1, 63.9

**CN=C(Cc1ccc(F)cc1)OC**

C-F: CN=C(Cc1cc[c]cc1)OC + fluorine atom ([F]), 126.6
C-H: CN=C(Cc1c[c]c(F)cc1)OC + hydrogen atom ([H]), 115.0
C-H: CN=C(Cc1[c]cc(F)cc1)OC + hydrogen atom ([H]), 113.0
C-H: [CH2]OC(Cc1ccc(F)cc1)=NC + hydrogen atom ([H]), 99.0
C-C: [CH2]C(=NC)OC + Fc1cc[c]cc1, 96.3
C-O: CN=[C]Cc1ccc(F)cc1 + methoxy radical (C[O]), 95.8
C-H: [CH2]N=C(Cc1ccc(F)cc1)OC + hydrogen atom ([H]), 89.4
C-H: CN=C([CH]c1ccc(F)cc1)OC + hydrogen atom ([H]), 84.8
C-C: CN=[C]OC + [CH2]c1ccc(F)cc1, 81.1
C-N: methyl radical ([CH3]) + COC(=[N])Cc1ccc(F)cc1, 78.9
C-O: CN=C([O])Cc1ccc(F)cc1 + methyl radical ([CH3]), 70.9

**CC(C)(C)CNC(=O)C(N)C(F)(F)F**

C-F: CC(C)(C)CNC(=O)C(N)[C](F)F + fluorine atom ([F]), 125.8
N-H: CC(C)(C)C[N]C(=O)C(N)C(F)(F)F + hydrogen atom ([H]), 109.2
N-H: CC(C)(C)CNC(=O)C([NH])C(F)(F)F + hydrogen atom ([H]), 102.5
C-H: [CH2]C(C)(C)CNC(=O)C(N)C(F)(F)F + hydrogen atom ([H]), 101.9
C-N: [CH2]C(C)(C)C + [NH]C(=O)C(N)C(F)(F)F, 100.3
C-N: CC(C)(C)C[NH] + NC([C]=O)C(F)(F)F, 99.8
C-H: CC(C)(C)[CH]NC(=O)C(N)C(F)(F)F + hydrogen atom ([H]), 94.5
C-C: methyl radical ([CH3]) + C[C](C)CNC(=O)C(N)C(F)(F)F, 88.8
C-N: CC(C)(C)CNC(=O)[CH]C(F)(F)F + amino radical ([NH2]), 86.3
C-C: CC(C)(C)CNC(=O)[CH]N + F[C](F)F, 83.7
C-H: CC(C)(C)CNC(=O)[C](N)C(F)(F)F + hydrogen atom ([H]), 82.9
C-C: tert-butyl radical (C[C](C)C) + [CH2]NC(=O)C(N)C(F)(F)F, 81.7
C-C: CC(C)(C)CN[C]=O + N[CH]C(F)(F)F, 78.8